Computed forces (±0.009 eV/Å), one bond to hydrogen stretched or pressed. Atoms in the order of the SMILES, hydrogens last

| molecule | bond | relaxed length (Å) | length (Å) | force on H, away from its neighbour (eV/Å) | energy above the relaxed shape (eV) |
| --- | --- | --- | --- | --- | --- |
| C[S@](=O)[C@](N)(C#N)C[Si](C)(C)C | C11–H23 | 1.091 | 1.004 | 3.673 | 0.146 |